# Calculated bonds broken and formed (gas phase, 298.15 K, bond dissociation enthalpies in kcal/mol, machine-learned potential, ±0.5 kcal/mol)

CCC(=O)S + hydrogen chloride (Cl) → O=C(S)Cl + ethane (CC)
Broken: C-C in CCC(=O)S 81.3, Cl-H in hydrogen chloride (Cl) 103.0
Formed: C-Cl in O=C(S)Cl 76.7, C-H in ethane (CC) 101.0
ΔH = 184.3 - 177.7 = 6.6 kcal/mol

3-chloromethylpyridine (ClCc1cccnc1) + hydrogen peroxide (OO) → water (O) + Oc1ncccc1CCl
Broken: H-C in 3-chloromethylpyridine (ClCc1cccnc1) 107.3, O-O in hydrogen peroxide (OO) 50.1
Formed: H-O in water (O) 118.6, C-O in Oc1ncccc1CCl 115.3
ΔH = 157.4 - 233.9 = -76.5 kcal/mol